Heats of reaction (computed, isolated molecules, 298.15 K, ±0.8 kcal/mol):

reaction: reaction enthalpy (kcal/mol)
- Nc1cccc(C=CCCO)c1 + O[N+](=O)[O-] ⇌ Nc1cc(C=CCCO)cc([N+](=O)[O-])c1 + O: -31.1
- Nc1cccc(C=CCCc2ccccc2)c1 + BrBr ⇌ Nc1cccc(C(Br)C(Br)CCc2ccccc2)c1: -27.1
- Nc1cccc(C=CCS)c1 + O[N+](=O)[O-] ⇌ Nc1cccc(C=CCS)c1[N+](=O)[O-] + O: -28.1